Electron affinities of radicals, calculated (gas phase, 298.15 K, ±0.018 eV):

| radical | anion | electron affinity (eV) |
| --- | --- | --- |
| C=C[CH]C#[N+][O-] | C=C[CH-]C#[N+][O-] | 1.655 |
| [CH2]C#[N+][O-] | [CH2-]C#[N+][O-] | 1.522 |
| [CH2]C(=O)C#[N+][O-] | [CH2-]C(=O)C#[N+][O-] | 2.835 |
| CO[CH]C#[N+][O-] | CO[CH-]C#[N+][O-] | 1.496 |